## Calculated bonds broken and formed (isolated molecules, 298.15 K, bond dissociation enthalpies in kcal/mol, from a machine-learned potential, ±0.6 kcal/mol)

CCCOc1cccc([N+](=O)[O-])c1Cl + hydrogen peroxide (OO) -> O=[N+]([O-])c1cccc(O)c1Cl + CCCOO: ΔH -5.9 kcal/mol
  broken: C-O in CCCOc1cccc([N+](=O)[O-])c1Cl 102.9, O-O in hydrogen peroxide (OO) 50.1
  formed: C-O in O=[N+]([O-])c1cccc(O)c1Cl 114.9, O-O in CCCOO 44.0